Bond strengths of COc1ccc(O)nn1 (computed, gas phase, 298.15 K, machine-learned potential, ±0.02 eV)

bond: radicals formed; bond dissociation enthalpy (eV)
C-O: COc1cc[c]nn1 + hydroxyl radical ([OH]); 4.980
C-H: COc1[c]cc(O)nn1 + hydrogen atom ([H]); 4.917
C-H: COc1c[c]c(O)nn1 + hydrogen atom ([H]); 4.910
C-O: methoxy radical (C[O]) + Oc1cc[c]nn1; 4.547
C-H: [CH2]Oc1ccc(O)nn1 + hydrogen atom ([H]); 4.291
O-H: COc1ccc([O])nn1 + hydrogen atom ([H]); 4.124
C-O: methyl radical ([CH3]) + [O]c1ccc(O)nn1; 3.139